Enthalpies of homolysis (calculated, gas phase, 298.15 K, machine-learned potential, ±2 kJ/mol)

**CCOC(=O)C=CCOC**

bond  radicals formed            enthalpy of homolysis (kJ/mol)
C-O   [CH2]C=CC(=O)OCC + C[O]    287.6
C-H   CCOC(=O)C=C[CH]OC + [H]    324.9
C-O   CCOC(=O)C=CC[O] + [CH3]    351.7
C-O   [CH2]C + COCC=CC([O])=O    373.3
C-C   [CH3] + [CH2]OC(=O)C=CCOC  374.9
C-H   [CH2]OCC=CC(=O)OCC + [H]   404.6
C-H   C[CH]OC(=O)C=CCOC + [H]    410.6
C-C   [CH]=CC(=O)OCC + [CH2]OC   415.6
C-O   CC[O] + COCC=C[C]=O        416.7
C-H   [CH2]COC(=O)C=CCOC + [H]   430.1
C-C   CCO[C]=O + [CH]=CCOC       444.6
C-H   CCOC(=O)C=[C]COC + [H]     464.9
C-H   CCOC(=O)[C]=CCOC + [H]     471.8

**CN(C)C=CC(=O)OCC=O**

bond  radicals formed               enthalpy of homolysis (kJ/mol)
C-N   [CH3] + C[N]C=CC(=O)OCC=O     306.9
C-O   CN(C)C=CC([O])=O + [CH2]C=O   332.6
C-C   [CH2]OC(=O)C=CN(C)C + [CH]=O  338.0
C-H   CN(C)C=CC(=O)O[CH]C=O + [H]   363.2
C-H   CN(C)C=CC(=O)OC[C]=O + [H]    375.0
C-H   [CH2]N(C)C=CC(=O)OCC=O + [H]  382.0
C-O   CN(C)C=C[C]=O + [O]CC=O       412.9
C-N   C[N]C + [CH]=CC(=O)OCC=O      433.0
C-H   CN(C)[C]=CC(=O)OCC=O + [H]    448.9
C-C   [CH]=CN(C)C + O=[C]OCC=O      478.2
C-H   CN(C)C=[C]C(=O)OCC=O + [H]    480.2

**CN(C)COC(=O)C=CC(=O)O**

bond  radicals formed                  enthalpy of homolysis (kJ/mol)
C-N   [CH3] + C[N]COC(=O)C=CC(=O)O     342.1
C-N   C[N]C + [CH2]OC(=O)C=CC(=O)O     349.1
C-O   [CH2]N(C)C + [O]C(=O)C=CC(=O)O   364.2
C-O   CN(C)C[O] + O=[C]C=CC(=O)O       374.2
C-H   [CH2]N(C)COC(=O)C=CC(=O)O + [H]  394.9
C-H   CN(C)[CH]OC(=O)C=CC(=O)O + [H]   399.6
C-C   CN(C)CO[C]=O + [CH]=CC(=O)O      430.4
C-C   [CH]=CC(=O)OCN(C)C + O=[C]O      436.9
C-O   CN(C)COC(=O)C=C[C]=O + [OH]      456.5
O-H   CN(C)COC(=O)C=CC([O])=O + [H]    460.1
C-H   CN(C)COC(=O)C=[C]C(=O)O + [H]    468.6
C-H   CN(C)COC(=O)[C]=CC(=O)O + [H]    469.2

**CN(C)COC(=O)C=CC=O**

bond  radicals formed               enthalpy of homolysis (kJ/mol)
C-N   [CH3] + C[N]COC(=O)C=CC=O     345.5
C-N   C[N]C + [CH2]OC(=O)C=CC=O     349.7
C-O   [CH2]N(C)C + [O]C(=O)C=CC=O   365.5
C-H   CN(C)COC(=O)C=C[C]=O + [H]    379.6
C-H   [CH2]N(C)COC(=O)C=CC=O + [H]  393.9
C-H   CN(C)[CH]OC(=O)C=CC=O + [H]   404.1
C-C   [CH]=CC(=O)OCN(C)C + [CH]=O   405.1
C-O   CN(C)C[O] + O=[C]C=CC=O       421.3
C-C   CN(C)CO[C]=O + [CH]=CC=O      428.9
C-H   CN(C)COC(=O)C=[C]C=O + [H]    462.7
C-H   CN(C)COC(=O)[C]=CC=O + [H]    467.8

**CN(C)COC(=O)C=CP(C)C**

bond  radicals formed                 enthalpy of homolysis (kJ/mol)
C-P   C[P]C=CC(=O)OCN(C)C + [CH3]     290.1
C-N   C[N]C + [CH2]OC(=O)C=CP(C)C     346.7
C-N   [CH3] + C[N]COC(=O)C=CP(C)C     346.8
C-O   [CH2]N(C)C + CP(C)C=CC([O])=O   356.4
C-P   [CH]=CC(=O)OCN(C)C + C[P]C      361.3
C-H   [CH2]N(C)COC(=O)C=CP(C)C + [H]  392.5
C-H   CN(C)[CH]OC(=O)C=CP(C)C + [H]   398.5
C-H   [CH2]P(C)C=CC(=O)OCN(C)C + [H]  412.7
C-O   CN(C)C[O] + CP(C)C=C[C]=O       414.9
C-C   CN(C)CO[C]=O + [CH]=CP(C)C      427.8
C-H   CN(C)COC(=O)C=[C]P(C)C + [H]    432.8
C-H   CN(C)COC(=O)[C]=CP(C)C + [H]    462.9

**COC(=O)C=CB(O)O**

bond  radicals formed            enthalpy of homolysis (kJ/mol)
C-O   [CH3] + [O]C(=O)C=CB(O)O   381.1
C-O   C[O] + O=[C]C=CB(O)O       408.0
C-H   [CH2]OC(=O)C=CB(O)O + [H]  416.2
C-H   COC(=O)C=[C]B(O)O + [H]    443.1
C-C   CO[C]=O + [CH]=CB(O)O      444.1
C-H   COC(=O)[C]=CB(O)O + [H]    455.6
O-H   COC(=O)C=CB([O])O + [H]    498.1
C-B   [CH]=CC(=O)OC + O[B]O      502.9
B-O   COC(=O)C=C[B]O + [OH]      635.2

**COC(=O)C=CC#N**

bond  radicals formed          enthalpy of homolysis (kJ/mol)
C-O   [CH3] + N#CC=CC([O])=O   378.2
C-H   [CH2]OC(=O)C=CC#N + [H]  416.2
C-O   C[O] + N#CC=C[C]=O       425.0
C-C   CO[C]=O + [CH]=CC#N      445.5
C-H   COC(=O)C=[C]C#N + [H]    451.9
C-H   COC(=O)[C]=CC#N + [H]    479.3
C-C   [CH]=CC(=O)OC + [C]#N    550.7

**COC(=O)C=CC(=O)OC**

bond  radicals formed              enthalpy of homolysis (kJ/mol)
C-O   [CH3] + COC(=O)C=CC([O])=O   372.1
C-O   C[O] + COC(=O)C=C[C]=O       378.5
C-H   [CH2]OC(=O)C=CC(=O)OC + [H]  415.0
C-C   CO[C]=O + [CH]=CC(=O)OC      441.9
C-H   COC(=O)[C]=CC(=O)OC + [H]    475.7